Reaction thermochemistry, computed (isolated molecules, 298.15 K, from a machine-learned potential, ±0.8 kcal/mol)

reaction: type | heat of reaction (kcal/mol)
CC(C)CC(C)C#N + chlorine, ClCl ⇌ CC(C)CC(C#N)CCl + hydrogen chloride, Cl: chlorination of a saturated carbon | -26.7
CC(C)CC(C)C#N + chlorine, ClCl ⇌ CC(C)CC(C)(Cl)C#N + hydrogen chloride, Cl: chlorination of a saturated carbon | -25.3
COc1cscc1S(C)(=O)=O + chlorine, ClCl ⇌ COc1cscc1S(=O)(=O)CCl + hydrogen chloride, Cl: chlorination of a saturated carbon | -23.5
COc1cscc1S(C)(=O)=O + chlorine, ClCl ⇌ COc1c(S(C)(=O)=O)csc1Cl + hydrogen chloride, Cl: chlorination of the aromatic ring | -23.6
COC(=O)c1cccc(C(=O)CO)c1 ⇌ COC(=O)c1cccc(C(=O)C=O)c1 + hydrogen, [H][H]: loss of hydrogen from the alcohol | 25.6
COC(=O)c1cccc(C(=O)CO)c1 + chlorine, ClCl ⇌ COC(=O)c1cccc(C(=O)C(O)Cl)c1 + hydrogen chloride, Cl: chlorination of a saturated carbon | -30.9
O=C(OCCc1ccccc1)c1cccc(S)c1 + chlorine, ClCl ⇌ O=C(OC(Cl)Cc1ccccc1)c1cccc(S)c1 + hydrogen chloride, Cl: chlorination of a saturated carbon | -29.8
O=C(OCCc1ccccc1)c1cccc(S)c1 + nitric acid, O[N+](=O)[O-] ⇌ O=C(OCCc1ccccc1)c1ccc([N+](=O)[O-])c(S)c1 + water, O: nitration of the aromatic ring with nitric acid | -26.2
CSc1cccc2ccc(C(F)(F)F)cc12 + chlorine, ClCl ⇌ FC(F)(F)c1ccc2cccc(SCCl)c2c1 + hydrogen chloride, Cl: chlorination of a saturated carbon | -27.1
CSc1cccc2ccc(C(F)(F)F)cc12 + hydrogen peroxide, OO ⇌ CS(=O)c1cccc2ccc(C(F)(F)F)cc12 + water, O: oxidation of the sulfur atom with hydrogen peroxide | -50.5
C#CC1C(C)CCCC1C(=O)OC + chlorine, ClCl ⇌ C#CC1C(C)CC(Cl)CC1C(=O)OC + hydrogen chloride, Cl: chlorination of a saturated carbon | -31.5
C#CC1C(C)CCCC1C(=O)OC + methane, C ⇌ acetylene, C#C + COC(=O)C1CCCC(C)C1C: exchange of groups with methane | 7.3